**Enthalpies of isomers, calculated (isolated molecules, 298.15 K, ±0.01 eV)**

**C14H12O**

isomer: enthalpy above the lowest of these (eV)
- C#C/C=C/C=C/C=C\Oc1ccccc1: 0.000
- C#C/C=C/C=C\C=C\Oc1ccccc1: 0.072
- C#C/C=C/C=C/C=C/Oc1ccccc1: 0.015
- C#C/C=C/C=C\C=C/Oc1ccccc1: 0.062

**C9H8N2O**

- N#CCO/C=C/c1ccncc1: 0.000
- N#CCO/C=C\c1ccncc1: 0.035

**C13H18S**

- CS[C@H]1CC[C@H](Cc2ccccc2)C1: 0.001
- CS[C@H]1CC[C@@H](Cc2ccccc2)C1: 0.000

**C8H11NO3**

- C=C(C)/C=N\C(=O)COC(C)=O: 0.131
- C=C(C)/C=N/C(=O)COC(C)=O: 0.000